## Geometry, computed (isolated molecules, Å, at the energy minimum)

### N#C[C@H]1[C@H](N)[C@H]1CCO, C6H10N2O

19
N#C[C@H]1[C@H](N)[C@H]1CCO C6H10N2O
N -1.5591 -2.4945 0.2823
C -1.3979 -1.4426 -0.1747
C -1.1291 -0.1348 -0.6996
C -1.2145 1.0559 0.2303
N -1.7226 2.2596 -0.3588
C 0.1242 0.5812 -0.2250
C 1.0699 -0.0919 0.7316
C 2.1169 -0.9489 0.0341
O 1.5627 -1.9390 -0.8108
H -1.4324 0.0323 -1.7211
H -1.4745 0.8144 1.2568
H -2.7305 2.2977 -0.2935
H -1.3538 3.0725 0.1158
H 0.5774 1.1855 -0.9997
H 1.5872 0.6690 1.3218
H 0.5071 -0.7074 1.4379
H 2.7331 -0.3264 -0.6143
H 2.7746 -1.3970 0.7844
H 0.9614 -2.4856 -0.2975

Rotational constants (GHz): 2.261, 1.263, 0.917

### N#C[C@H]1[C@H](N)[C@@H]1CCO, C6H10N2O

19
N#C[C@H]1[C@H](N)[C@@H]1CCO C6H10N2O
N 4.1076 -0.4137 0.3938
C 2.9680 -0.6141 0.4386
C 1.5497 -0.8293 0.4906
C 0.6598 0.2180 1.1372
N -0.4646 -0.2829 1.8652
C 0.6451 0.0535 -0.3469
C -0.5367 -0.5480 -1.0585
C -1.5554 0.5013 -1.4516
O -2.0612 1.1050 -0.2634
H 1.2328 -1.8515 0.6342
H 1.1800 1.0958 1.5045
H -0.2743 -0.3092 2.8561
H -1.2715 0.3033 1.6941
H 1.1650 0.8298 -0.8936
H -1.0134 -1.2903 -0.4198
H -0.1999 -1.0527 -1.9660
H -1.0856 1.2575 -2.0877
H -2.3663 0.0343 -2.0152
H -2.6792 1.7933 -0.5117

Rotational constants (GHz): 3.346, 0.910, 0.789

### N#C[C@H]1[C@@H](N)[C@@H]1CCO, C6H10N2O

19
N#C[C@H]1[C@@H](N)[C@@H]1CCO C6H10N2O
N 3.0670 -0.8410 2.1212
C 2.4596 -0.5865 1.1683
C 1.6457 -0.3165 0.0200
C 0.3211 -1.0812 -0.0926
N -0.1295 -2.0399 0.8649
C 0.3020 0.3633 0.2457
C -0.2240 1.3697 -0.7394
C -1.7422 1.4568 -0.6703
O -2.3736 0.2375 -1.0207
H 2.1813 -0.0897 -0.8902
H 0.0476 -1.3309 -1.1080
H 0.2785 -2.9487 0.6892
H 0.1343 -1.7730 1.8047
H 0.0946 0.5825 1.2881
H 0.2030 2.3545 -0.5377
H 0.0703 1.0826 -1.7511
H -2.0497 1.7778 0.3300
H -2.1059 2.1965 -1.3803
H -2.1803 -0.4137 -0.3418

Rotational constants (GHz): 3.353, 0.926, 0.789

### N#C[C@H]1[C@H]2OCC[C@H]2O[C@H]1/N=C\[C@H]1C[C@@H]1CO, C12H16N2O3

33
N#C[C@H]1[C@H]2OCC[C@H]2O[C@H]1/N=C\[C@H]1C[C@@H]1CO C12H16N2O3
N -0.1291 -0.0715 -3.1567
C -0.9779 -0.3013 -2.4064
C -2.0188 -0.5641 -1.4175
C -1.8542 -1.9625 -0.7599
O -0.9588 -2.8259 -1.4209
C 0.3160 -2.7284 -0.7777
C -0.0199 -2.5448 0.6946
C -1.2396 -1.6479 0.6257
O -0.8465 -0.2773 0.5692
C -1.8587 0.3753 -0.2040
N -1.6462 1.7351 -0.5523
C -0.5096 2.3109 -0.5537
C 0.8290 1.7817 -0.2255
C 2.0166 2.7036 -0.2714
C 1.4850 2.2662 1.0546
C 2.1767 1.2094 1.8626
O 1.2454 0.3970 2.5552
H -2.9909 -0.4431 -1.8897
H -2.8187 -2.4619 -0.7023
H 0.8593 -3.6418 -1.0000
H 0.8722 -1.8745 -1.1719
H 0.7782 -2.0969 1.2834
H -0.2975 -3.5002 1.1379
H -1.9465 -1.7929 1.4445
H -2.7914 0.3399 0.3705
H -0.5375 3.3664 -0.8247
H 1.0100 0.7477 -0.4694
H 1.8400 3.7280 -0.5665
H 2.9498 2.2822 -0.6140
H 0.9269 2.9977 1.6246
H 2.8276 1.6513 2.6161
H 2.8009 0.6049 1.1930
H 0.5083 0.2376 1.9525

Rotational constants (GHz): 0.716, 0.413, 0.339

### N#C[C@H]1[C@H]2OCC[C@H]2O[C@@H]1/N=C/[C@@H]1C[C@@H]1CO, C12H16N2O3

33
N#C[C@H]1[C@H]2OCC[C@H]2O[C@@H]1/N=C/[C@@H]1C[C@@H]1CO C12H16N2O3
N 2.4707 -1.3081 -0.9970
C 1.9169 -0.3187 -0.7711
C 1.1663 0.8718 -0.4030
C 1.2507 2.0493 -1.3697
O 1.1439 1.6436 -2.7226
C -0.1410 2.0062 -3.2398
C -0.5791 3.1944 -2.4020
C -0.0282 2.8323 -1.0331
O -0.8916 1.9299 -0.3352
C -0.3452 0.6264 -0.3180
N -0.6804 -0.0273 0.9149
C -1.3497 -1.1059 0.8016
C -1.6418 -1.9861 1.9415
C -1.0741 -1.6990 3.3015
C -0.4936 -2.8194 2.4978
C 0.8654 -2.6853 1.8830
O 0.8479 -3.3384 0.6238
H 1.4883 1.1929 0.5900
H 2.1681 2.6217 -1.2453
H -0.0164 2.2287 -4.2958
H -0.8374 1.1703 -3.1350
H -0.1001 4.1070 -2.7575
H -1.6558 3.3393 -2.3741
H 0.1425 3.6953 -0.3925
H -0.6903 0.0550 -1.1924
H -1.6972 -1.4548 -0.1758
H -2.5895 -2.5014 1.8814
H -1.6850 -1.9420 4.1567
H -0.4911 -0.7935 3.3818
H -0.7702 -3.8263 2.7780
H 1.1141 -1.6278 1.7706
H 1.6104 -3.1369 2.5447
H 1.5725 -2.9932 0.0924

Rotational constants (GHz): 0.958, 0.295, 0.249

### N#C[C@H]1[C@H](NN)C[C@H]2NCC[C@]21Oc1cccnc1, C13H17N5O

36
N#C[C@H]1[C@H](NN)C[C@H]2NCC[C@]21Oc1cccnc1 C13H17N5O
N 0.3208 3.0724 -0.8236
C 0.0021 1.9603 -0.7767
C -0.4034 0.5626 -0.7981
C -0.5953 0.0772 -2.2621
N -1.7515 0.6015 -2.9549
N -2.9436 0.4655 -2.1803
C -0.5909 -1.4329 -2.0967
C 0.5505 -1.6685 -1.1248
N 1.8561 -1.5641 -1.7716
C 2.7822 -1.2164 -0.6983
C 2.0436 -0.0658 -0.0230
C 0.5608 -0.4646 -0.1409
O 0.0232 -0.9784 1.0772
C -0.1840 -0.1651 2.1499
C 0.2122 1.1584 2.2785
C -0.0951 1.8141 3.4691
C -0.7683 1.1360 4.4700
N -1.1499 -0.1431 4.3521
C -0.8615 -0.7662 3.2178
H -1.3705 0.4687 -0.2995
H 0.2780 0.3741 -2.8440
H -1.5913 1.5676 -3.2109
H -3.1769 1.3337 -1.7129
H -3.6966 0.2489 -2.8166
H -1.5392 -1.7489 -1.6608
H -0.4483 -1.9461 -3.0460
H 0.4372 -2.5851 -0.5375
H 2.1055 -2.4268 -2.2366
H 2.9300 -2.0369 0.0155
H 3.7507 -0.9221 -1.0967
H 2.3356 0.0707 1.0152
H 2.2337 0.8626 -0.5606
H 0.7410 1.6835 1.4999
H 0.1922 2.8463 3.6064
H -1.0171 1.6254 5.4014
H -1.1719 -1.7988 3.1199

Rotational constants (GHz): 0.560, 0.290, 0.254